**Bond dissociation enthalpies, calculated (gas phase, 298.15 K, ±3 kJ/mol)**

**CC(=O)OCC(=O)Nc1cccc(CN)c1**

bond: radicals formed; bond dissociation enthalpy (kJ/mol)
C-N: [CH2]c1cccc(NC(=O)COC(C)=O)c1 + [NH2]; 308.6
C-H: CC(=O)OCC(=O)Nc1cccc([CH]N)c1 + [H]; 340.7
C-O: CC([O])=O + [CH2]C(=O)Nc1cccc(CN)c1; 351.9
C-N: CC(=O)OC[C]=O + [NH]c1cccc(CN)c1; 356.3
C-C: [CH2]OC(C)=O + NCc1cccc(N[C]=O)c1; 359.9
C-H: CC(=O)O[CH]C(=O)Nc1cccc(CN)c1 + [H]; 387.1
C-C: [CH3] + NCc1cccc(NC(=O)CO[C]=O)c1; 398.3
C-C: CC(=O)OCC(=O)Nc1c[c]ccc1 + [CH2]N; 400.3
C-O: C[C]=O + NCc1cccc(NC(=O)C[O])c1; 409.2
N-H: CC(=O)OCC(=O)[N]c1cccc(CN)c1 + [H]; 410.7
C-H: [CH2]C(=O)OCC(=O)Nc1cccc(CN)c1 + [H]; 412.7
N-H: CC(=O)OCC(=O)Nc1cccc(C[NH])c1 + [H]; 417.5
C-N: CC(=O)OCC([NH])=O + NCc1c[c]ccc1; 468.6
C-H: CC(=O)OCC(=O)Nc1c[c]cc(CN)c1 + [H]; 471.2
C-H: CC(=O)OCC(=O)Nc1cc[c]c(CN)c1 + [H]; 474.0
C-H: CC(=O)OCC(=O)Nc1[c]c(CN)ccc1 + [H]; 475.0
C-H: CC(=O)OCC(=O)Nc1[c]ccc(CN)c1 + [H]; 475.8

**CC(=O)OCC(=O)Nc1cccc(Cl)c1**

C-O: CC([O])=O + [CH2]C(=O)Nc1cccc(Cl)c1; 351.8
C-N: CC(=O)OC[C]=O + [NH]c1cccc(Cl)c1; 357.5
C-C: [CH2]OC(C)=O + O=[C]Nc1cccc(Cl)c1; 361.8
C-H: CC(=O)O[CH]C(=O)Nc1cccc(Cl)c1 + [H]; 386.5
C-C: [CH3] + O=[C]OCC(=O)Nc1cccc(Cl)c1; 399.5
C-Cl: CC(=O)OCC(=O)Nc1c[c]ccc1 + [Cl]; 404.6
C-O: C[C]=O + [O]CC(=O)Nc1cccc(Cl)c1; 409.8
N-H: CC(=O)OCC(=O)[N]c1cccc(Cl)c1 + [H]; 412.3
C-H: [CH2]C(=O)OCC(=O)Nc1cccc(Cl)c1 + [H]; 412.4
C-N: CC(=O)OCC([NH])=O + Clc1c[c]ccc1; 466.5
C-H: CC(=O)OCC(=O)Nc1c[c]cc(Cl)c1 + [H]; 471.9
C-H: CC(=O)OCC(=O)Nc1[c]ccc(Cl)c1 + [H]; 476.9
C-H: CC(=O)OCC(=O)Nc1[c]c(Cl)ccc1 + [H]; 481.1
C-H: CC(=O)OCC(=O)Nc1cc[c]c(Cl)c1 + [H]; 481.8

**CC(=O)OCC(=O)Nc1cccc(OC(C)=O)c1**

C-O: CC(=O)OCC(=O)Nc1cccc([O])c1 + C[C]=O; 318.8
C-O: CC([O])=O + [CH2]C(=O)Nc1cccc(OC(C)=O)c1; 351.3
C-N: CC(=O)OC[C]=O + CC(=O)Oc1cccc([NH])c1; 356.4
C-C: [CH2]OC(C)=O + CC(=O)Oc1cccc(N[C]=O)c1; 360.8
C-H: CC(=O)O[CH]C(=O)Nc1cccc(OC(C)=O)c1 + [H]; 386.5
C-C: CC(=O)OCC(=O)Nc1cccc(O[C]=O)c1 + [CH3]; 389.5
C-C: [CH3] + CC(=O)Oc1cccc(NC(=O)CO[C]=O)c1; 398.1
C-O: C[C]=O + CC(=O)Oc1cccc(NC(=O)C[O])c1; 409.0
N-H: CC(=O)OCC(=O)[N]c1cccc(OC(C)=O)c1 + [H]; 409.5
C-H: [CH2]C(=O)Oc1cccc(NC(=O)COC(C)=O)c1 + [H]; 411.8
C-H: [CH2]C(=O)OCC(=O)Nc1cccc(OC(C)=O)c1 + [H]; 412.5
C-O: CC(=O)OCC(=O)Nc1c[c]ccc1 + CC([O])=O; 417.7
C-N: CC(=O)OCC([NH])=O + CC(=O)Oc1c[c]ccc1; 467.4
C-H: CC(=O)OCC(=O)Nc1c[c]cc(OC(C)=O)c1 + [H]; 472.5
C-H: CC(=O)OCC(=O)Nc1[c]c(OC(C)=O)ccc1 + [H]; 473.6
C-H: CC(=O)OCC(=O)Nc1[c]ccc(OC(C)=O)c1 + [H]; 477.4
C-H: CC(=O)OCC(=O)Nc1cc[c]c(OC(C)=O)c1 + [H]; 477.8

**CC(=O)OCC(=O)Nc1ccccc1**

C-O: CC([O])=O + [CH2]C(=O)Nc1ccccc1; 351.6
C-N: CC(=O)OC[C]=O + [NH]c1ccccc1; 355.4
C-C: [CH2]OC(C)=O + O=[C]Nc1ccccc1; 360.0
C-H: CC(=O)O[CH]C(=O)Nc1ccccc1 + [H]; 386.8
C-C: [CH3] + O=[C]OCC(=O)Nc1ccccc1; 397.7
N-H: CC(=O)OCC(=O)[N]c1ccccc1 + [H]; 408.1
C-O: C[C]=O + [O]CC(=O)Nc1ccccc1; 408.7
C-H: [CH2]C(=O)OCC(=O)Nc1ccccc1 + [H]; 412.4
C-N: CC(=O)OCC([NH])=O + [c]1ccccc1; 466.0
C-H: CC(=O)OCC(=O)Nc1c[c]ccc1 + [H]; 471.0
C-H: CC(=O)OCC(=O)Nc1[c]cccc1 + [H]; 473.0
C-H: CC(=O)OCC(=O)Nc1cc[c]cc1 + [H]; 474.3

**CC(=O)Oc1cccc(NC(=O)CC#N)c1**

C-O: C[C]=O + N#CCC(=O)Nc1cccc([O])c1; 321.9
C-C: CC(=O)Oc1cccc(N[C]=O)c1 + [CH2]C#N; 333.7
C-N: CC(=O)Oc1cccc([NH])c1 + N#CC[C]=O; 366.0
C-H: CC(=O)Oc1cccc(NC(=O)[CH]C#N)c1 + [H]; 381.4
C-C: [CH3] + N#CCC(=O)Nc1cccc(O[C]=O)c1; 390.3
C-H: [CH2]C(=O)Oc1cccc(NC(=O)CC#N)c1 + [H]; 412.3
N-H: CC(=O)Oc1cccc([N]C(=O)CC#N)c1 + [H]; 413.0
C-O: CC([O])=O + N#CCC(=O)Nc1c[c]ccc1; 418.1
C-H: CC(=O)Oc1c[c]cc(NC(=O)CC#N)c1 + [H]; 474.3
C-N: CC(=O)Oc1c[c]ccc1 + N#CCC([NH])=O; 474.4
C-H: CC(=O)Oc1[c]c(NC(=O)CC#N)ccc1 + [H]; 477.0
C-H: CC(=O)Oc1cc[c]c(NC(=O)CC#N)c1 + [H]; 477.8
C-H: CC(=O)Oc1[c]ccc(NC(=O)CC#N)c1 + [H]; 478.3
C-C: [CH2]C(=O)Nc1cccc(OC(C)=O)c1 + [C]#N; 483.7

**CC(=O)Oc1cccc(NC(=O)CC(=O)O)c1**

C-O: C[C]=O + [O]c1cccc(NC(=O)CC(=O)O)c1; 319.3
C-C: CC(=O)Oc1cccc(N[C]=O)c1 + [CH2]C(=O)O; 353.1
C-N: CC(=O)Oc1cccc([NH])c1 + O=[C]CC(=O)O; 366.0
C-C: [CH2]C(=O)Nc1cccc(OC(C)=O)c1 + O=[C]O; 374.2
C-H: CC(=O)Oc1cccc(NC(=O)[CH]C(=O)O)c1 + [H]; 386.3
C-C: [CH3] + O=[C]Oc1cccc(NC(=O)CC(=O)O)c1; 389.8
N-H: CC(=O)Oc1cccc([N]C(=O)CC(=O)O)c1 + [H]; 412.0
C-H: [CH2]C(=O)Oc1cccc(NC(=O)CC(=O)O)c1 + [H]; 413.1
C-O: CC([O])=O + O=C(O)CC(=O)Nc1c[c]ccc1; 418.1
C-O: CC(=O)Oc1cccc(NC(=O)C[C]=O)c1 + [OH]; 462.9
O-H: CC(=O)Oc1cccc(NC(=O)CC([O])=O)c1 + [H]; 469.1
C-H: CC(=O)Oc1c[c]cc(NC(=O)CC(=O)O)c1 + [H]; 473.5
C-N: CC(=O)Oc1c[c]ccc1 + [NH]C(=O)CC(=O)O; 473.6
C-H: CC(=O)Oc1cc[c]c(NC(=O)CC(=O)O)c1 + [H]; 477.6
C-H: CC(=O)Oc1[c]c(NC(=O)CC(=O)O)ccc1 + [H]; 478.0
C-H: CC(=O)Oc1[c]ccc(NC(=O)CC(=O)O)c1 + [H]; 478.2

**CC(=O)Oc1cccc(NC(=O)CC(C)(C)C)c1**

C-O: C[C]=O + CC(C)(C)CC(=O)Nc1cccc([O])c1; 318.3
C-C: [CH2]C(=O)Nc1cccc(OC(C)=O)c1 + C[C](C)C; 347.1
C-N: CC(=O)Oc1cccc([NH])c1 + CC(C)(C)C[C]=O; 348.1
C-C: C[C](C)CC(=O)Nc1cccc(OC(C)=O)c1 + [CH3]; 362.9
C-C: CC(=O)Oc1cccc(N[C]=O)c1 + [CH2]C(C)(C)C; 368.2
C-C: [CH3] + CC(C)(C)CC(=O)Nc1cccc(O[C]=O)c1; 388.8
C-H: CC(=O)Oc1cccc(NC(=O)[CH]C(C)(C)C)c1 + [H]; 395.7
N-H: CC(=O)Oc1cccc([N]C(=O)CC(C)(C)C)c1 + [H]; 406.0
C-H: [CH2]C(=O)Oc1cccc(NC(=O)CC(C)(C)C)c1 + [H]; 412.5
C-O: CC([O])=O + CC(C)(C)CC(=O)Nc1c[c]ccc1; 418.1
C-H: [CH2]C(C)(C)CC(=O)Nc1cccc(OC(C)=O)c1 + [H]; 425.7
C-N: CC(=O)Oc1c[c]ccc1 + CC(C)(C)CC([NH])=O; 462.5
C-H: CC(=O)Oc1c[c]cc(NC(=O)CC(C)(C)C)c1 + [H]; 473.2
C-H: CC(=O)Oc1[c]c(NC(=O)CC(C)(C)C)ccc1 + [H]; 473.7
C-H: CC(=O)Oc1cc[c]c(NC(=O)CC(C)(C)C)c1 + [H]; 475.6
C-H: CC(=O)Oc1[c]ccc(NC(=O)CC(C)(C)C)c1 + [H]; 478.5

**CC(=O)Oc1cccc(NC(=O)CC(C)C)c1**

C-O: C[C]=O + CC(C)CC(=O)Nc1cccc([O])c1; 318.3
C-N: CC(=O)Oc1cccc([NH])c1 + CC(C)C[C]=O; 350.7
C-C: [CH2]C(=O)Nc1cccc(OC(C)=O)c1 + C[CH]C; 354.2
C-C: CC(=O)Oc1cccc(N[C]=O)c1 + [CH2]C(C)C; 369.4
C-C: C[CH]CC(=O)Nc1cccc(OC(C)=O)c1 + [CH3]; 372.2
C-C: [CH3] + CC(C)CC(=O)Nc1cccc(O[C]=O)c1; 388.8
C-H: CC(=O)Oc1cccc(NC(=O)[CH]C(C)C)c1 + [H]; 393.5
N-H: CC(=O)Oc1cccc([N]C(=O)CC(C)C)c1 + [H]; 405.2
C-H: C[C](C)CC(=O)Nc1cccc(OC(C)=O)c1 + [H]; 405.6
C-H: [CH2]C(=O)Oc1cccc(NC(=O)CC(C)C)c1 + [H]; 412.4
C-O: CC([O])=O + CC(C)CC(=O)Nc1c[c]ccc1; 418.1
C-H: [CH2]C(C)CC(=O)Nc1cccc(OC(C)=O)c1 + [H]; 425.4
C-N: CC(=O)Oc1c[c]ccc1 + CC(C)CC([NH])=O; 462.6
C-H: CC(=O)Oc1c[c]cc(NC(=O)CC(C)C)c1 + [H]; 473.0
C-H: CC(=O)Oc1[c]c(NC(=O)CC(C)C)ccc1 + [H]; 473.8
C-H: CC(=O)Oc1cc[c]c(NC(=O)CC(C)C)c1 + [H]; 475.5
C-H: CC(=O)Oc1[c]ccc(NC(=O)CC(C)C)c1 + [H]; 478.3